Proton affinities, calculated (isolated molecules, 298.15 K, from a machine-learned potential, ±0.02 eV)

C#CN1CCOC(OC)C1

ion formed	atom	proton affinity (eV)
C#C[NH+]1CCOC(OC)C1	N	9.231
C#CN1CCOC([OH+]C)C1	O	8.621
C#CN1CC[OH+]C(OC)C1	O	8.404

C#CN1CCOC(S(C)(=O)=O)C1

ion formed	atom	proton affinity (eV)
C#CN1CCOC(S(C)(=O)=[OH+])C1	O	8.456
C#CN1CC[OH+]C(S(C)(=O)=O)C1	O	8.224

C#CN1CCOC(SC)C1

ion formed	atom	proton affinity (eV)
C#C[NH+]1CCOC(SC)C1	N	8.955
C#CN1CCOC([SH+]C)C1	S	8.657
C#CN1CC[OH+]C(SC)C1	O	8.449